Distorted molecules, calculated positions (Å), relaxed positions (Å), forces (kJ/mol/Å, ±0.9) and work on the way back, half of force times distance (kJ/mol). Atoms in the order of the SMILES, hydrogens last

**O=C[C@H](O)Cc1ccc([N+](=O)[O-])cc1**

O1: at (-2.253, -1.908, -1.134); relaxed (-2.253, -1.908, -1.134); force (4.1, -2.1, 1.6); work (0.0)
C2: at (-1.222, -2.382, -0.724); relaxed (-1.222, -2.382, -0.724); force (-3.4, 2.3, -0.8); work (0.0)
C3: at (-0.876, -2.376, 0.745); relaxed (-0.876, -2.376, 0.745); force (-3.0, 0.5, -0.8); work (0.0)
O4: at (-1.882, -1.741, 1.479); relaxed (-1.882, -1.741, 1.479); force (1.6, 0.8, 0.3); work (0.0)
C5: at (0.486, -1.709, 0.985); relaxed (0.486, -1.709, 0.985); force (0.5, 1.5, -0.2); work (0.0)
C6: at (0.548, -0.305, 0.452); relaxed (0.548, -0.305, 0.452); force (4.7, -7.5, -7.7); work (0.0)
C7: at (1.185, -0.037, -0.760); relaxed (1.185, -0.037, -0.760); force (11.4, -13.2, -14.8); work (0.0)
C8: at (1.219, 1.249, -1.284); relaxed (1.219, 1.249, -1.284); force (-6.1, -108.8, 48.3); work (0.0)
C9: at (0.599, 2.263, -0.573); relaxed (0.599, 2.263, -0.573); force (112.1, -265.6, -91.9); work (0.0)
N10: at (0.746, 3.452, -1.240); relaxed (0.632, 3.628, -1.113); force (-795.2, 625.3, 1093.6); work (169.8)
O11: at (1.231, 3.806, -2.164); relaxed (1.231, 3.806, -2.164); force (506.6, 64.0, -859.4); work (0.0)
O12: at (0.059, 4.502, -0.481); relaxed (0.059, 4.502, -0.481); force (179.2, -341.3, -174.1); work (0.0)
C13: at (-0.043, 2.036, 0.634); relaxed (-0.043, 2.036, 0.634); force (-24.0, 28.7, 30.8); work (0.0)
C14: at (-0.064, 0.744, 1.142); relaxed (-0.064, 0.744, 1.142); force (5.5, 18.9, -16.7); work (0.0)
H15: at (-0.489, -2.844, -1.404); relaxed (-0.489, -2.844, -1.404); force (0.3, -0.4, -0.7); work (0.0)
H16: at (-0.792, -3.427, 1.052); relaxed (-0.792, -3.427, 1.052); force (0.8, 0.0, 0.7); work (0.0)
H17: at (-2.568, -1.496, 0.843); relaxed (-2.568, -1.496, 0.843); force (-0.9, 0.2, -0.8); work (0.0)
H18: at (1.264, -2.319, 0.524); relaxed (1.264, -2.319, 0.524); force (1.3, -1.2, -1.3); work (0.0)
H19: at (0.658, -1.716, 2.061); relaxed (0.658, -1.716, 2.061); force (0.0, 0.2, 0.5); work (0.0)
H20: at (1.671, -0.840, -1.299); relaxed (1.671, -0.840, -1.299); force (-0.7, -3.5, 2.4); work (0.0)
H21: at (1.712, 1.472, -2.216); relaxed (1.712, 1.472, -2.216); force (2.8, -1.8, -4.1); work (0.0)
H22: at (-0.509, 2.858, 1.153); relaxed (-0.509, 2.858, 1.153); force (3.2, -0.1, -5.0); work (0.0)
H23: at (-0.563, 0.544, 2.079); relaxed (-0.563, 0.544, 2.079); force (-0.9, 3.0, -0.4); work (0.0)

Sum of the work: 169.8 kJ/mol. Energy above the relaxed shape: 189.2 kJ/mol

**CC(C)(C)C/N=C\Cl**

C1: at (0.001, -1.861, 0.849); relaxed (-0.043, -1.787, 0.849); force (-280.9, 83.2, 501.4); work (9.3)
C2: at (0.005, -0.698, -0.038); relaxed (0.054, -0.616, -0.124); force (205.2, 394.9, -255.9); work (32.2)
C3: at (1.393, -0.565, -0.634); relaxed (1.428, -0.606, -0.785); force (-765.2, -53.7, -1286.8); work (84.9)
C4: at (-0.933, -0.732, -1.221); relaxed (-1.034, -0.737, -1.188); force (-391.4, -116.2, 225.8); work (23.8)
C5: at (-0.156, 0.779, 0.666); relaxed (-0.146, 0.669, 0.676); force (-161.7, -609.7, 179.1); work (33.6)
N6: at (-0.096, 1.844, -0.208); relaxed (-0.069, 1.849, -0.170); force (34.4, 118.0, 73.3); work (2.2)
C7: at (-0.218, 2.951, 0.387); relaxed (-0.212, 2.992, 0.313); force (49.6, 303.0, -385.9); work (20.6)
Cl8: at (-0.601, 3.328, 2.011); relaxed (-0.514, 3.352, 2.011); force (9.7, -12.6, 25.8); work (0.3)
H9: at (0.801, -1.706, 1.772); relaxed (0.723, -1.719, 1.623); force (-205.6, -65.5, -225.7); work (25.3)
H10: at (-1.188, -1.901, 1.333); relaxed (-1.019, -1.812, 1.338); force (306.8, 28.5, -63.8); work (27.0)
H11: at (-0.010, -2.844, 0.451); relaxed (0.093, -2.733, 0.324); force (82.4, -62.8, -82.3); work (6.0)
H12: at (2.121, -0.597, -0.143); relaxed (2.219, -0.531, -0.035); force (1018.3, -16.0, 796.9); work (92.4)
H13: at (1.643, 0.322, -1.530); relaxed (1.523, 0.238, -1.467); force (-128.1, -186.4, 279.5); work (24.3)
H14: at (1.613, -1.490, -1.429); relaxed (1.585, -1.525, -1.350); force (-74.1, 166.5, 190.2); work (5.6)
H15: at (-2.034, -0.797, -0.782); relaxed (-2.024, -0.760, -0.730); force (169.0, 19.9, -53.9); work (-0.2)
H16: at (-1.028, 0.100, -1.882); relaxed (-0.994, 0.105, -1.878); force (81.0, 53.7, -32.7); work (1.4)
H17: at (-0.902, -1.675, -1.719); relaxed (-0.904, -1.658, -1.759); force (50.8, -50.9, -77.1); work (1.1)
H18: at (-1.154, 0.611, 1.152); relaxed (-1.120, 0.650, 1.175); force (50.2, 84.9, -14.3); work (2.3)
H19: at (0.584, 0.685, 1.471); relaxed (0.614, 0.741, 1.460); force (3.7, 90.4, -10.8); work (2.6)
H20: at (-0.071, 3.882, -0.355); relaxed (-0.162, 3.892, -0.282); force (-54.1, -169.2, 217.2); work (9.5)

Sum of the work: 404.3 kJ/mol. Energy above the relaxed shape: 413.2 kJ/mol

**C=C/C=C/CO[C@H](C=C)CC=C**

C1: at (-0.199, 4.808, -0.314); relaxed (-0.199, 4.808, -0.314); force (0.0, -1.0, 0.5); work (0.0)
C2: at (-0.696, 3.794, 0.404); relaxed (-0.696, 3.794, 0.404); force (-0.4, 0.3, -3.0); work (0.0)
C3: at (-1.006, 2.491, -0.160); relaxed (-1.006, 2.491, -0.160); force (0.5, -0.6, -0.1); work (0.0)
C4: at (-1.490, 1.463, 0.548); relaxed (-1.490, 1.463, 0.548); force (0.8, 1.1, 1.4); work (0.0)
C5: at (-1.814, 0.130, -0.048); relaxed (-1.814, 0.130, -0.048); force (1.0, -0.5, -3.1); work (0.0)
O6: at (-1.083, -0.928, 0.558); relaxed (-1.083, -0.928, 0.558); force (1.1, -0.8, 0.1); work (0.0)
C7: at (0.319, -0.882, 0.298); relaxed (0.319, -0.882, 0.298); force (6.1, 6.6, 7.3); work (0.0)
C8: at (0.610, -1.104, -1.155); relaxed (0.610, -1.104, -1.155); force (-0.2, -0.5, 0.3); work (0.0)
C9: at (1.273, -0.228, -1.908); relaxed (1.273, -0.228, -1.908); force (0.2, -0.7, -1.4); work (0.0)
C10: at (0.949, -1.951, 1.188); relaxed (0.949, -1.951, 1.188); force (-138.0, -63.9, 2.1); work (0.0)
C11: at (0.318, -3.351, 0.921); relaxed (0.446, -3.332, 0.905); force (1031.6, 34.6, -161.2); work (67.6)
C12: at (1.219, -4.341, 0.505); relaxed (1.219, -4.341, 0.505); force (-278.0, 132.3, 82.1); work (0.0)
H13: at (0.021, 5.764, 0.135); relaxed (0.021, 5.764, 0.135); force (0.6, 0.5, 0.5); work (0.0)
H14: at (-0.002, 4.696, -1.372); relaxed (-0.002, 4.696, -1.372); force (-0.7, 0.3, 0.2); work (0.0)
H15: at (-0.887, 3.927, 1.463); relaxed (-0.887, 3.927, 1.463); force (0.2, 0.0, 1.5); work (0.0)
H16: at (-0.827, 2.362, -1.224); relaxed (-0.827, 2.362, -1.224); force (-0.3, -0.2, -0.1); work (0.0)
H17: at (-1.655, 1.572, 1.615); relaxed (-1.655, 1.572, 1.615); force (-0.1, 0.2, 0.2); work (0.0)
H18: at (-1.637, 0.153, -1.127); relaxed (-1.637, 0.153, -1.127); force (-0.5, 0.2, 1.5); work (0.0)
H19: at (-2.859, -0.121, 0.124); relaxed (-2.859, -0.121, 0.124); force (-1.7, -0.3, 0.2); work (0.0)
H20: at (0.715, 0.097, 0.590); relaxed (0.715, 0.097, 0.590); force (-0.5, 3.2, -2.4); work (0.0)
H21: at (0.257, -2.037, -1.578); relaxed (0.257, -2.037, -1.578); force (0.3, 0.2, 0.1); work (0.0)
H22: at (1.625, 0.709, -1.493); relaxed (1.625, 0.709, -1.493); force (0.4, 1.2, 0.5); work (0.0)
H23: at (1.490, -0.423, -2.949); relaxed (1.490, -0.423, -2.949); force (0.0, -0.2, 0.0); work (0.0)
H24: at (2.031, -1.914, 1.059); relaxed (2.031, -1.914, 1.059); force (-12.1, -38.2, -7.6); work (0.0)
H25: at (0.722, -1.683, 2.223); relaxed (0.722, -1.683, 2.223); force (5.2, 11.5, 1.6); work (0.0)
H26: at (-0.617, -3.490, 1.037); relaxed (-0.617, -3.490, 1.037); force (-613.5, -96.3, 75.4); work (0.0)
H27: at (2.284, -4.208, 0.359); relaxed (2.284, -4.208, 0.359); force (-18.0, 28.8, 10.7); work (0.0)
H28: at (0.810, -5.323, 0.318); relaxed (0.810, -5.323, 0.318); force (16.1, -17.9, -7.2); work (0.0)

Sum of the work: 67.6 kJ/mol. Energy above the relaxed shape: 62.8 kJ/mol

**C/C=C\C=[N+]=[N-]**

C1: at (-1.917, 0.259, 0.143); relaxed (-1.815, -0.048, 0.103); force (191.5, -777.0, -96.6); work (131.0)
C2: at (-0.686, 0.932, 0.137); relaxed (-0.686, 0.932, 0.137); force (102.7, 330.7, 29.1); work (0.0)
C3: at (0.619, 0.638, 0.031); relaxed (0.619, 0.638, 0.031); force (-20.2, -56.4, -4.3); work (0.0)
C4: at (1.176, -0.685, -0.137); relaxed (1.176, -0.685, -0.137); force (-2.9, 0.0, -0.3); work (0.0)
N5: at (2.468, -0.825, -0.236); relaxed (2.468, -0.825, -0.236); force (6.2, 3.8, 0.6); work (0.0)
N6: at (3.600, -0.930, -0.319); relaxed (3.600, -0.930, -0.319); force (-5.3, -0.3, 0.1); work (0.0)
H7: at (-2.391, -0.010, 1.029); relaxed (-2.391, -0.010, 1.029); force (-104.0, 56.1, 162.7); work (0.0)
H8: at (-2.505, 0.183, -0.710); relaxed (-2.505, 0.183, -0.710); force (-124.4, 89.4, -133.0); work (0.0)
H9: at (-1.473, -1.071, -0.034); relaxed (-1.473, -1.071, -0.034); force (-117.3, 282.9, 39.5); work (0.0)
H10: at (-0.949, 1.974, 0.260); relaxed (-0.949, 1.974, 0.260); force (86.4, 67.2, 1.7); work (0.0)
H11: at (1.340, 1.445, 0.074); relaxed (1.340, 1.445, 0.074); force (-8.9, 3.1, 0.2); work (0.0)
H12: at (0.616, -1.601, -0.197); relaxed (0.616, -1.601, -0.197); force (-3.8, 0.7, 0.4); work (0.0)

Sum of the work: 131.0 kJ/mol. Energy above the relaxed shape: 174.6 kJ/mol

**CC/C=C/C(=O)CF**

C1: at (-0.908, 1.841, -1.312); relaxed (-0.942, 1.873, -1.339); force (-255.5, 195.0, -246.6); work (10.8)
C2: at (0.313, 2.000, -0.572); relaxed (0.342, 2.010, -0.538); force (232.3, 25.7, 239.1); work (7.6)
C3: at (0.759, 0.738, 0.197); relaxed (0.759, 0.791, 0.215); force (280.3, 659.9, -26.2); work (17.3)
C4: at (0.140, -0.340, 0.232); relaxed (0.119, -0.385, 0.224); force (-337.7, -654.1, 12.5); work (18.2)
C5: at (0.686, -1.521, 1.036); relaxed (0.658, -1.504, 1.022); force (-137.3, 147.7, -118.4); work (4.0)
O6: at (1.686, -1.450, 1.689); relaxed (1.668, -1.439, 1.694); force (82.8, -23.6, 60.1); work (-0.7)
C7: at (-0.085, -2.812, 1.004); relaxed (-0.083, -2.828, 1.012); force (-61.9, -70.5, -27.4); work (0.4)
F8: at (-1.271, -2.784, 0.195); relaxed (-1.220, -2.799, 0.227); force (154.0, 4.0, 83.3); work (5.2)
H9: at (-1.804, 1.645, -0.726); relaxed (-1.784, 1.629, -0.693); force (17.1, -21.2, 20.0); work (0.7)
H10: at (-1.168, 2.813, -1.890); relaxed (-1.171, 2.804, -1.854); force (45.6, -133.7, 90.7); work (2.2)
H11: at (-0.829, 1.106, -2.095); relaxed (-0.856, 1.088, -2.089); force (-1.3, -50.7, -16.3); work (0.4)
H12: at (0.243, 2.860, 0.159); relaxed (0.253, 2.832, 0.178); force (1.6, -91.8, -49.0); work (0.8)
H13: at (1.157, 2.298, -1.207); relaxed (1.168, 2.295, -1.196); force (-15.7, -13.2, -7.9); work (-0.1)
H14: at (1.665, 0.873, 0.796); relaxed (1.664, 0.864, 0.809); force (-13.6, -20.7, -20.3); work (0.0)
H15: at (-0.798, -0.558, -0.318); relaxed (-0.789, -0.554, -0.335); force (73.3, 32.8, 38.8); work (0.1)
H16: at (0.631, -3.569, 0.615); relaxed (0.585, -3.599, 0.629); force (-79.1, 21.0, 19.7); work (1.6)
H17: at (-0.399, -3.046, 2.035); relaxed (-0.370, -3.075, 2.032); force (15.0, -6.6, -52.0); work (0.4)

Sum of the work: 68.8 kJ/mol. Energy above the relaxed shape: 66.2 kJ/mol